Calculated conformers (gas phase, atoms numbered as in the SMILES, hydrogens last, ±0.4 kJ/mol)

C=C(C)[C@H]1C(=O)NC(=O)[C@H]1Oc1ccccc1:

conformer	shape	energy above the lowest (kJ/mol)
1	C1-C2-C4-C5 129°; C8-C10-O11-C12 -162°; C10-O11-C12-C13 -5°	0.0
2	C1-C2-C4-C5 123°; C8-C10-O11-C12 -94°; C10-O11-C12-C13 29°	1.9
3	C1-C2-C4-C5 -3°; C8-C10-O11-C12 -96°; C10-O11-C12-C13 -155°	4.2
4	C1-C2-C4-C5 -87°; C8-C10-O11-C12 -172°; C10-O11-C12-C13 -176°	5.9

CC(C)[C@H]1CN[C@](CO)(P(C)C)[C@H]2CC[C@]21[N+](=O)[O-]:

conformer	shape	energy above the lowest (kJ/mol)
1	C1-C2-C4-C5 56°; N6-C7-C8-O9 -38°; C7-C8-O9-H33 20°; N6-C7-P10-C11 81°; C15-C16-N17-O18 -1°; hydrogen bond O9-H···N6 1.98 Å	0.0
2	C1-C2-C4-C5 57°; N6-C7-C8-O9 175°; C7-C8-O9-H33 54°; N6-C7-P10-C11 -62°; C15-C16-N17-O18 -42°	2.8
3	C1-C2-C4-C5 59°; N6-C7-C8-O9 -66°; C7-C8-O9-H33 -80°; N6-C7-P10-C11 31°; C15-C16-N17-O18 140°	8.3
4	C1-C2-C4-C5 -53°; N6-C7-C8-O9 -43°; C7-C8-O9-H33 23°; N6-C7-P10-C11 -166°; C15-C16-N17-O18 -156°; hydrogen bond O9-H···N6 2.03 Å	11.1
5	C1-C2-C4-C5 58°; N6-C7-C8-O9 -169°; C7-C8-O9-H33 37°; N6-C7-P10-C11 -52°; C15-C16-N17-O18 -2°	12.3

CC(C)[C@H]1CN[C@](CO)(P(C)C)[C@H]2CC[C@@]21[N+](=O)[O-]:

conformer	shape	energy above the lowest (kJ/mol)
1	C1-C2-C4-C5 75°; N6-C7-C8-O9 -68°; C7-C8-O9-H33 47°; N6-C7-P10-C11 -89°; C15-C16-N17-O18 -142°; C2 on C4 equatorial; C8 on C7 axial; P10 on C7 equatorial; C14 on C13 equatorial; C15 on C16 equatorial; N17 on C16 axial	0.0
2	C1-C2-C4-C5 74°; N6-C7-C8-O9 -70°; C7-C8-O9-H33 -84°; N6-C7-P10-C11 -68°; C15-C16-N17-O18 34°; C2 on C4 equatorial; C8 on C7 axial; P10 on C7 equatorial; C14 on C13 equatorial; C15 on C16 equatorial; N17 on C16 axial	0.6
3	C1-C2-C4-C5 -172°; N6-C7-C8-O9 66°; C7-C8-O9-H33 -168°; N6-C7-P10-C11 77°; C15-C16-N17-O18 -168°; hydrogen bond N6-H···O18 2.13 Å	1.1
4	C1-C2-C4-C5 75°; N6-C7-C8-O9 38°; C7-C8-O9-H33 113°; N6-C7-P10-C11 -76°; C15-C16-N17-O18 -125°; C2 on C4 equatorial; C8 on C7 axial; P10 on C7 equatorial; C14 on C13 equatorial; C15 on C16 equatorial; N17 on C16 axial; hydrogen bond O9-H···O19 2.18 Å	4.5
5	C1-C2-C4-C5 75°; N6-C7-C8-O9 34°; C7-C8-O9-H33 -61°; N6-C7-P10-C11 168°; C15-C16-N17-O18 -128°; C2 on C4 equatorial; C8 on C7 axial; P10 on C7 equatorial; C14 on C13 equatorial; C15 on C16 equatorial; N17 on C16 axial	9.5